## Isomers (computed, gas phase, 298.15 K)

### C5H11NO3Si (±0.2 kcal/mol)

isomer: relative enthalpy (kcal/mol)
CO/C(CC(=O)O)=N/C[SiH3]: 0.0
CO/C(CC(=O)O)=N\C[SiH3]: 0.9

### C9H15N3S (±0.6 kcal/mol)

CC(C)(C)c1nc(S)cc(CN)n1: 0.0
C[C@@H](c1nnsn1)C1CCCCC1: 15.9
c1nscc1CN[C@@H]1CCCCN1: 19.5
C[C@@H]1CC[C@H](CNc2nncs2)C1: 23.5
C[C@@H](Sc1cnnnc1)C(C)(C)C: 51.4

### C10H12O2 (±0.5 kcal/mol)

CC(=O)CC/C=C/c1ccco1: 0.0
COc1ccc(/C=C/CO)cc1: 1.2
Cc1ccc(/C=C/COO)cc1: 47.7
OO/C=C\CCc1ccccc1: 49.3
OOC/C=C/Cc1ccccc1: 52.3

### C7H14N2 (±0.19 kcal/mol)

C1C[C@@H]2NCC[C@@H]2CN1: 0.0
C1C[C@@H]2NCC[C@H]2CN1: 1.3

### C6H9NO2S (±0.2 kcal/mol)

C[S@@](=O)/C=C\[C@H](O)CC#N: 0.0
C[S@@](=O)/C=C\[C@@H](O)CC#N: 0.3
C[S@@](=O)/C=C/[C@H](O)CC#N: 0.6
C[S@@](=O)/C=C/[C@@H](O)CC#N: 1.0

### C11H13NO2Si (±0.2 kcal/mol)

O=[N+]([O-])c1ccc(/C(=C/[SiH3])C2CC2)cc1: 0.0
O=[N+]([O-])c1ccc(/C(=C\[SiH3])C2CC2)cc1: 0.6

### C13H16ClF (±0.2 kcal/mol)

FC[C@H]1CC[C@H](c2ccc(Cl)cc2)CC1: 0.0
FC[C@H]1CC[C@@H](c2ccc(Cl)cc2)CC1: 2.3

### C13H22N2O2 (±0.3 kcal/mol)

O=C(O[C@@H]1CCCNC1)[C@H]1C[C@@H]2CCN[C@@H]2C1: 0.0
O=C(O[C@@H]1CCCNC1)[C@@H]1C[C@H]2CCN[C@@H]2C1: 9.3
O=C(O[C@@H]1CCCNC1)[C@H]1C[C@@H]2CCN[C@H]2C1: 9.3
O=C(O[C@@H]1CCCNC1)[C@H]1C[C@H]2CCN[C@@H]2C1: 9.8